Vibrations, computed (gas phase, harmonic)

**C[C@@H](CO)OC(=O)C[S@@](C)=O, C6H12O4S**

Vibrational wavenumbers, cm⁻¹: 40, 66, 104, 128, 157, 190, 191, 221, 230, 257, 281, 326, 339, 404, 414, 434, 572, 590, 662, 688, 704, 798, 822, 885, 910, 942, 964, 989, 1001, 1023, 1096, 1100, 1146, 1153, 1182, 1228, 1262, 1320, 1344, 1367, 1378, 1403, 1431, 1451, 1458, 1460, 1468, 1492, 1506, 1510, 1773, 3037, 3048, 3054, 3084, 3090, 3093, 3132, 3149, 3154, 3167, 3168, 3715
Zero-point energy: 489 kJ/mol
Entropy at 298.15 K (vibrations below 60 cm^-1 counted as 60): 461.0 J/(mol K)
Rotational constants (GHz): 1.612, 0.660, 0.579

**C[C@@H](CO)OC(=O)C[S@](C)=O, C6H12O4S**

Vibrational wavenumbers, cm⁻¹: 21, 42, 77, 108, 149, 184, 199, 213, 219, 236, 260, 320, 372, 378, 425, 456, 531, 587, 652, 685, 707, 795, 826, 908, 911, 936, 955, 980, 1000, 1086, 1096, 1116, 1148, 1159, 1168, 1220, 1265, 1316, 1337, 1342, 1392, 1417, 1424, 1438, 1443, 1455, 1474, 1495, 1502, 1507, 1794, 3010, 3046, 3046, 3077, 3088, 3112, 3131, 3135, 3153, 3161, 3161, 3682
Zero-point energy: 488 kJ/mol
Entropy at 298.15 K (vibrations below 60 cm^-1 counted as 60): 468.4 J/(mol K)
Rotational constants (GHz): 1.624, 0.613, 0.507

**COC(=O)/C=C/[C@@H](O)C(N)=O, C6H9NO4**

Vibrational wavenumbers, cm⁻¹: 33, 54, 72, 107, 117, 155, 221, 254, 290, 317, 332, 350, 386, 471, 508, 518, 570, 634, 720, 731, 740, 861, 908, 952, 1013, 1047, 1104, 1120, 1158, 1186, 1201, 1225, 1266, 1291, 1326, 1360, 1392, 1452, 1479, 1496, 1508, 1629, 1709, 1772, 1787, 3001, 3066, 3148, 3176, 3183, 3190, 3600, 3670, 3734
Zero-point energy: 410 kJ/mol
Entropy at 298.15 K (vibrations below 60 cm^-1 counted as 60): 454.8 J/(mol K)
Rotational constants (GHz): 2.766, 0.440, 0.414

**COC(=O)/C=C\[C@@H](O)C(N)=O, C6H9NO4**

Vibrational wavenumbers, cm⁻¹: 43, 75, 110, 134, 154, 160, 199, 285, 313, 345, 378, 401, 422, 468, 519, 591, 637, 670, 714, 734, 767, 840, 899, 924, 1013, 1038, 1077, 1129, 1143, 1186, 1220, 1233, 1260, 1278, 1334, 1372, 1439, 1456, 1484, 1498, 1507, 1631, 1688, 1744, 1766, 3069, 3075, 3153, 3174, 3187, 3210, 3530, 3658, 3708
Zero-point energy: 413 kJ/mol
Entropy at 298.15 K (vibrations below 60 cm^-1 counted as 60): 438.9 J/(mol K)
Rotational constants (GHz): 2.422, 0.586, 0.519

**C=CCC(CCCO)(OC)OC, C9H18O3**

Vibrational wavenumbers, cm⁻¹: 36, 59, 108, 116, 124, 132, 152, 160, 190, 192, 253, 260, 280, 298, 331, 364, 372, 423, 481, 494, 554, 632, 655, 759, 794, 870, 901, 926, 939, 958, 995, 1016, 1034, 1082, 1088, 1109, 1114, 1121, 1145, 1169, 1184, 1188, 1208, 1226, 1252, 1264, 1310, 1319, 1340, 1354, 1384, 1400, 1415, 1424, 1456, 1465, 1473, 1484, 1489, 1499, 1507, 1511, 1518, 1522, 1527, 1690, 3016, 3020, 3022, 3025, 3046, 3062, 3068, 3087, 3092, 3092, 3093, 3133, 3139, 3139, 3141, 3157, 3248, 3836
Zero-point energy: 697 kJ/mol
Entropy at 298.15 K (vibrations below 60 cm^-1 counted as 60): 498.5 J/(mol K)
Rotational constants (GHz): 1.108, 0.672, 0.500

**CCc1ccccc1S(=O)(=O)C/C=N/O, C10H13NO3S**

Vibrational wavenumbers, cm⁻¹: 31, 36, 74, 101, 104, 134, 163, 195, 226, 241, 271, 293, 318, 338, 342, 365, 419, 442, 457, 512, 548, 574, 577, 605, 682, 750, 771, 787, 794, 811, 868, 897, 953, 983, 988, 1007, 1011, 1049, 1079, 1088, 1091, 1096, 1160, 1180, 1182, 1202, 1224, 1260, 1270, 1287, 1314, 1340, 1357, 1373, 1412, 1429, 1454, 1477, 1497, 1504, 1510, 1519, 1618, 1644, 1696, 3043, 3055, 3066, 3113, 3131, 3142, 3144, 3154, 3174, 3194, 3207, 3219, 3839
Zero-point energy: 583 kJ/mol
Entropy at 298.15 K (vibrations below 60 cm^-1 counted as 60): 508.9 J/(mol K)
Rotational constants (GHz): 0.638, 0.486, 0.380